Bond strengths of C=Cc1coc(CO)n1, calculated (isolated molecules, 298.15 K, from a machine-learned potential, ±0.5 kcal/mol)

| bond | radicals formed | bond dissociation enthalpy (kcal/mol) |
| --- | --- | --- |
| C-C | vinyl radical, [CH]=C + OCc1n[c]co1 | 124.9 |
| C-C | C=Cc1co[c]n1 + [CH2]O | 108.4 |
| C-O | [CH2]c1nc(C=C)co1 + hydroxyl radical, [OH] | 81.2 |
| C-H | [CH]=Cc1coc(CO)n1 + hydrogen atom, [H] | 112.9 |
| C-H | C=[C]c1coc(CO)n1 + hydrogen atom, [H] | 110.4 |
| C-H | C=Cc1[c]oc(CO)n1 + hydrogen atom, [H] | 121.6 |
| C-H | C=Cc1coc([CH]O)n1 + hydrogen atom, [H] | 81.7 |
| O-H | C=Cc1coc(C[O])n1 + hydrogen atom, [H] | 107.9 |